**Computed geometry (gas phase, Å, at the energy minimum)**

32
C11H18O2Si
H -1.427 3.103 -2.917
H 2.976 -0.049 0.759
H 2.212 1.207 -0.218
O 1.330 -3.458 -0.914
C -0.621 -2.208 -1.558
H 0.715 1.403 -2.644
C -2.396 1.623 -1.659
H -0.016 2.716 2.133
H -1.424 1.672 1.942
H -3.412 1.914 -1.468
H 1.595 -0.988 3.391
H -1.622 -2.411 -1.167
C 2.329 0.829 0.799
C 0.217 -3.444 -1.383
H -0.747 -2.075 -2.639
H -0.246 -4.381 -1.742
C -0.688 0.267 -1.439
H -0.587 2.289 0.518
Si 0.673 0.412 1.560
C -0.442 1.911 1.531
C 0.914 -0.138 3.331
H 2.843 1.597 1.380
C -0.095 -1.029 0.621
H -0.033 -0.436 3.783
O -1.993 0.455 -1.088
H -1.143 -1.125 0.924
H 1.024 -0.897 -1.214
H 1.331 0.668 3.938
C -0.270 1.292 -2.225
C -0.023 -0.957 -0.913
H 0.411 -1.942 0.946
C -1.386 2.179 -2.368
SMILES: C[Si](C)(C)C[C@@H](CC=O)c1ccco1

34
C12H19NOSi
C 1.153 -2.218 0.304
H -1.228 -2.487 -2.899
H 0.027 -3.619 -2.393
H 1.946 1.970 0.196
C 0.250 1.016 1.116
H -1.808 -0.140 -1.400
C -0.648 1.106 -0.092
C -1.826 2.037 0.196
H -3.474 3.085 -0.843
C 1.552 1.505 1.090
H 1.948 0.154 -1.764
C 1.367 -0.607 -2.288
H -1.495 2.947 0.710
N 1.950 0.820 3.360
C 0.695 0.360 3.384
H 1.848 -2.979 -0.056
C 2.353 1.384 2.220
H 3.371 1.753 2.206
H 2.074 -1.309 -2.734
C -0.681 -2.869 -2.036
H -1.718 -0.747 0.240
H 0.825 -0.117 -3.098
H 0.376 -0.095 4.313
O -2.205 2.273 -2.167
H 1.731 -1.463 0.838
C -1.128 -0.278 -0.555
H -1.176 0.025 2.403
H -2.549 1.566 0.869
H -1.396 -3.373 -1.384
Si 0.197 -1.491 -1.129
C -0.179 0.433 2.308
H -0.072 1.558 -0.903
C -2.561 2.493 -1.034
H 0.484 -2.694 1.022
SMILES: C[Si](C)(C)C[C@@H](CC=O)c1ccncc1

33
C13H18O2
C 1.777 0.023 -0.388
H 1.838 0.825 1.607
H -0.456 -1.468 -2.622
H -2.912 -1.677 2.039
H 4.970 0.138 -1.896
H -4.735 1.218 2.300
H 1.673 -0.923 1.545
H -2.645 2.402 0.793
C -2.323 -0.822 1.733
C -0.936 -0.937 1.646
H -4.868 0.885 0.580
O 3.225 0.478 -2.813
C 1.337 0.008 1.081
C -4.455 0.514 1.517
H 1.482 0.980 -0.823
C 1.110 -1.094 -1.209
C -2.171 1.460 1.039
H -0.899 -0.310 -1.366
H 1.149 0.436 -3.085
H 3.776 0.639 0.215
C 3.870 0.199 -1.828
H -0.205 2.198 0.633
H -0.463 -1.881 1.885
C -0.152 0.140 1.249
C -0.090 -0.628 -2.022
C 3.294 -0.070 -0.468
H 3.651 -1.058 -0.154
C -0.792 1.346 0.952
H -4.925 -0.442 1.740
O 0.213 0.475 -2.859
C -2.961 0.375 1.428
H 0.789 -1.905 -0.549
H 1.835 -1.527 -1.901
SMILES: Cc1ccc(C[C@@H](CC=O)CCO)cc1